Computed conformers (isolated molecules, atoms numbered as in the SMILES, hydrogens last, ±0.004 eV)

**NNCO/C=C/Nc1nn[nH]n1**

| conformer | shape | ΔE (eV) |
| --- | --- | --- |
| 1 | H13-N1-N2-C3 -29°; N1-N2-C3-O4 53°; N2-C3-O4-C5 70°; C3-O4-C5-C6 -131°; C5-C6-N7-C8 -164° | 0.000 |
| 2 | H13-N1-N2-C3 32°; N1-N2-C3-O4 -56°; N2-C3-O4-C5 168°; C3-O4-C5-C6 145°; C5-C6-N7-C8 7° | 0.006 |
| 3 | H13-N1-N2-C3 -154°; N1-N2-C3-O4 -70°; N2-C3-O4-C5 79°; C3-O4-C5-C6 -151°; C5-C6-N7-C8 -157° | 0.026 |
| 4 | H13-N1-N2-C3 32°; N1-N2-C3-O4 -56°; N2-C3-O4-C5 163°; C3-O4-C5-C6 146°; C5-C6-N7-C8 4° | 0.042 |

**NNCO/C=C\Nc1nn[nH]n1**

| conformer | shape | ΔE (eV) |
| --- | --- | --- |
| 1 | H13-N1-N2-C3 -155°; N1-N2-C3-O4 -59°; N2-C3-O4-C5 -64°; C3-O4-C5-C6 129°; C5-C6-N7-C8 171° | 0.000 |
| 2 | H13-N1-N2-C3 -87°; N1-N2-C3-O4 58°; N2-C3-O4-C5 63°; C3-O4-C5-C6 -130°; C5-C6-N7-C8 -171° | 0.003 |
| 3 | H13-N1-N2-C3 -86°; N1-N2-C3-O4 -57°; N2-C3-O4-C5 167°; C3-O4-C5-C6 160°; C5-C6-N7-C8 -178° | 0.026 |
| 4 | H13-N1-N2-C3 -81°; N1-N2-C3-O4 71°; N2-C3-O4-C5 96°; C3-O4-C5-C6 -52°; C5-C6-N7-C8 180° | 0.099 |
| 5 | H13-N1-N2-C3 -79°; N1-N2-C3-O4 70°; N2-C3-O4-C5 97°; C3-O4-C5-C6 -56°; C5-C6-N7-C8 178° | 0.106 |

**CC[C@@H]1C[C@@H](SC)CCC1=O**

| conformer | shape | ΔE (eV) |
| --- | --- | --- |
| 1 | C1-C2-C3-C4 -166°; C4-C5-S6-C7 -165° | 0.000 |
| 2 | C1-C2-C3-C4 -166°; C4-C5-S6-C7 -69° | 0.003 |
| 3 | C1-C2-C3-C4 -67°; C4-C5-S6-C7 -63° | 0.014 |
| 4 | C1-C2-C3-C4 54°; C4-C5-S6-C7 -167° | 0.033 |
| 5 | C1-C2-C3-C4 55°; C4-C5-S6-C7 -69° | 0.036 |

**CC[C@@H]1C[C@H](SC)CCC1=O**

| conformer | shape | ΔE (eV) |
| --- | --- | --- |
| 1 | C1-C2-C3-C4 -165°; C4-C5-S6-C7 168° | 0.000 |
| 2 | C1-C2-C3-C4 -64°; C4-C5-S6-C7 170° | 0.012 |
| 3 | C1-C2-C3-C4 -165°; C4-C5-S6-C7 -63° | 0.017 |
| 4 | C1-C2-C3-C4 55°; C4-C5-S6-C7 170° | 0.029 |
| 5 | C1-C2-C3-C4 55°; C4-C5-S6-C7 71° | 0.029 |

**CCc1cncc2nc(C(=O)N[C@@H]3Cc4nscc4[C@H]3NC)[nH]c12**

| conformer | shape | ΔE (eV) |
| --- | --- | --- |
| 1 | C1-C2-C3-C4 106°; N8-C9-C10-O11 -179°; C9-C10-N12-C13 180°; C10-N12-C13-C14 -139°; C19-C20-N21-C22 65° | 0.000 |
| 2 | C1-C2-C3-C4 107°; N8-C9-C10-O11 -177°; C9-C10-N12-C13 -176°; C10-N12-C13-C14 -137°; C19-C20-N21-C22 65° | 0.001 |
| 3 | C1-C2-C3-C4 107°; N8-C9-C10-O11 -178°; C9-C10-N12-C13 178°; C10-N12-C13-C14 -158°; C19-C20-N21-C22 -82°; hydrogen bond N21-H···O11 2.17 Å | 0.008 |
| 4 | C1-C2-C3-C4 104°; N8-C9-C10-O11 179°; C9-C10-N12-C13 176°; C10-N12-C13-C14 63°; C19-C20-N21-C22 -78° | 0.033 |
| 5 | C1-C2-C3-C4 106°; N8-C9-C10-O11 178°; C9-C10-N12-C13 178°; C10-N12-C13-C14 63°; C19-C20-N21-C22 179° | 0.045 |

**CC(=O)N[C@@H]1CC[C@@H](C(F)F)C1=O**

| conformer | shape | ΔE (eV) |
| --- | --- | --- |
| 1 | C1-C2-N4-C5 174°; C2-N4-C5-C6 72°; C7-C8-C9-F10 54° | 0.000 |
| 2 | C1-C2-N4-C5 -172°; C2-N4-C5-C6 -76°; C7-C8-C9-F10 56° | 0.001 |
| 3 | C1-C2-N4-C5 -172°; C2-N4-C5-C6 -75°; C7-C8-C9-F10 66° | 0.085 |
| 4 | C1-C2-N4-C5 -175°; C2-N4-C5-C6 -76°; C7-C8-C9-F10 -58° | 0.090 |
| 5 | C1-C2-N4-C5 174°; C2-N4-C5-C6 72°; C7-C8-C9-F10 -167° | 0.104 |